# Calculated conformers of C[Si](C)(C)[C@@H]1C[C@@H](Cl)S[C@H]1NO (gas phase, atoms numbered as in the SMILES, hydrogens last, ±0.1 kcal/mol)

{"conformer": "1", "shape": "C1-Si2-C5-C6 -53°; S9-C10-N11-O12 57°; C10-N11-O12-H28 -47°", "relative_energy_kcal_per_mol": 0.00}
{"conformer": "2", "shape": "C1-Si2-C5-C6 66°; S9-C10-N11-O12 173°; C10-N11-O12-H28 125°", "relative_energy_kcal_per_mol": 1.90}
{"conformer": "3", "shape": "C1-Si2-C5-C6 58°; S9-C10-N11-O12 -73°; C10-N11-O12-H28 115°", "relative_energy_kcal_per_mol": 1.90}
{"conformer": "4", "shape": "C1-Si2-C5-C6 174°; S9-C10-N11-O12 77°; C10-N11-O12-H28 -102°", "relative_energy_kcal_per_mol": 1.93}
{"conformer": "5", "shape": "C1-Si2-C5-C6 -54°; S9-C10-N11-O12 55°; C10-N11-O12-H28 -52°", "relative_energy_kcal_per_mol": 3.38}